Calculated isomers of C13H15N (isolated molecules, 298.15 K, from a machine-learned potential, ±1 kJ/mol)

isomer: relative enthalpy (kJ/mol)
CC#CC/C(=N/C)c1ccc(C)cc1: 4.0
CC#CC/C(=N\C)c1ccc(C)cc1: 0.0